Vibrations of CC(C)[C@H]1C=CCC[C@@H]1C(F)F, C10H16F2 (calculated, isolated molecules, harmonic)

Harmonic vibrations (cm^-1): 26, 68, 80, 143, 154, 186, 234, 242, 290, 319, 345, 385, 417, 423, 483, 502, 540, 577, 626, 711, 768, 840, 868, 899, 927, 937, 961, 975, 979, 1006, 1037, 1076, 1089, 1100, 1116, 1139, 1153, 1171, 1182, 1199, 1231, 1270, 1290, 1319, 1330, 1352, 1362, 1377, 1384, 1391, 1400, 1407, 1423, 1433, 1452, 1490, 1493, 1504, 1506, 1511, 1525, 1697, 3012, 3016, 3028, 3030, 3034, 3054, 3070, 3084, 3100, 3106, 3107, 3108, 3122, 3124, 3154, 3178
Zero-point energy: 643.9 kJ/mol
Entropy at 298.15 K (vibrations below 60 cm^-1 counted as 60): 453.1 J/(mol K)
Rotational constants (GHz): 1.197, 0.727, 0.579